## Calculated enthalpies of isomers (gas phase, 298.15 K, machine-learned potential, ±0.3 kcal/mol)

### C8H7BrN2O3

isomer	enthalpy above the lowest of these (kcal/mol)
O=[N+]([O-])c1ccc(/C(CBr)=N/O)cc1	0.0
O=[N+]([O-])c1ccc(/C(CBr)=N\O)cc1	1.7

### C10H9FO2

isomer	enthalpy above the lowest of these (kcal/mol)
O=C1OC[C@H](c2ccccc2)[C@@H]1F	0.7
O=C1OC[C@H](c2ccccc2)[C@H]1F	0.0

### C16H13N

isomer	enthalpy above the lowest of these (kcal/mol)
C#CC/C=C/C=C\C=C/c1ccc(C#N)cc1	3.9
C#CC/C=C/C=C\C=C\c1ccc(C#N)cc1	1.2
C#CC/C=C/C=C/C=C/c1ccc(C#N)cc1	0.0
C#CC/C=C/C=C/C=C\c1ccc(C#N)cc1	2.4

### C14H18N2O3

isomer	enthalpy above the lowest of these (kcal/mol)
O=C(O[C@H]1[C@H]2CCCC[C@H]21)n1cc2c(n1)CCOC2	0.2
O=C(O[C@@H]1[C@H]2CCCC[C@H]21)n1cc2c(n1)CCOC2	0.0